**Conformers, calculated (gas phase, atoms numbered as in the SMILES, hydrogens last, machine-learned potential, ±0.4 kJ/mol)**

**N[C@@H]1C(=O)N[C@H]1C1CC1**

conformer,shape,energy above the lowest (kJ/mol)
1,H10-N1-C2-C3 37°; N5-C6-C7-C8 -94°,0.0
2,H10-N1-C2-C3 37°; N5-C6-C7-C8 34°,1.1
3,H10-N1-C2-C3 -77°; N5-C6-C7-C8 70°,3.6
4,H10-N1-C2-C3 -42°; N5-C6-C7-C8 35°,3.9
5,H10-N1-C2-C3 -43°; N5-C6-C7-C8 69°,8.2

**NC(=O)COS(=O)(=O)O**

conformer,shape,energy above the lowest (kJ/mol)
1,H10-N1-C2-O3 4°; N1-C2-C4-O5 -161°; C2-C4-O5-S6 -78°; C4-O5-S6-O7 -20°; O5-S6-O9-H14 -49°; hydrogen bond O9-H···O3 1.68 Å,0.0
2,H10-N1-C2-O3 2°; N1-C2-C4-O5 -5°; C2-C4-O5-S6 175°; C4-O5-S6-O7 -175°; O5-S6-O9-H14 85°,17.8